## Conformers of CC(=O)C[P@@H]c1ccncc1, computed (gas phase, atoms numbered as in the SMILES, hydrogens last, ±0.4 kJ/mol)

| conformer | shape | ΔE (kJ/mol) |
| --- | --- | --- |
| 1 | C1-C2-C4-P5 108°; C2-C4-P5-C6 -49°; C4-P5-C6-C7 91° | 0.0 |
| 2 | C1-C2-C4-P5 -63°; C2-C4-P5-C6 -35°; C4-P5-C6-C7 131° | 4.5 |
| 3 | C1-C2-C4-P5 -178°; C2-C4-P5-C6 78°; C4-P5-C6-C7 91° | 7.6 |
| 4 | C1-C2-C4-P5 -85°; C2-C4-P5-C6 -171°; C4-P5-C6-C7 93° | 8.5 |